Computed bonds broken and formed (gas phase, 298.15 K, bond dissociation enthalpies in kcal/mol, ±0.6 kcal/mol)

CC(=O)COC(=O)NCN(C)C + chlorine (ClCl) → hydrogen chloride (Cl) + CN(C)CNC(=O)OCC(=O)CCl
Broken: H-C in CC(=O)COC(=O)NCN(C)C 96.5, Cl-Cl in chlorine (ClCl) 57.8
Formed: H-Cl in hydrogen chloride (Cl) 103.0, C-Cl in CN(C)CNC(=O)OCC(=O)CCl 75.2
ΔH = 154.3 - 178.2 = -23.9 kcal/mol